Calculated reaction thermochemistry (isolated molecules, 298.15 K, machine-learned potential, ±0.8 kcal/mol)

reaction	reaction enthalpy (kcal/mol)
CC(C)c1cc(C#N)cc(C=O)c1 + O[N+](=O)[O-] -> CC(C)c1cc(C=O)cc(C#N)c1[N+](=O)[O-] + O	-21.0
CC(C)c1cc(C#N)cc(C=O)c1 + O[N+](=O)[O-] -> CC(C)c1cc(C#N)c([N+](=O)[O-])c(C=O)c1 + O	-18.8
CC(C)c1cc(C#N)cc(C=O)c1 + C#N -> CC(C)c1cc(C#N)cc(C(O)C#N)c1	-8.2
CC(C)c1cc(C#N)cc(C=O)c1 + O -> CC(C)c1cc(C#N)cc(C(O)O)c1	-4.3
CC(C)c1cc(C#N)cc(C=O)c1 + C -> CC + CCc1cc(C#N)cc(C=O)c1	3.9
CC(C)c1cc(C#N)cc(C=O)c1 + ClCl -> CC(C)c1cc(C#N)cc(C=O)c1Cl + Cl	-25.5
CC(C)c1cc(C#N)cc(C=O)c1 + [H][H] -> CC(C)c1cc(C#N)cc(CO)c1	-14.5
CC(C)c1cc(C#N)cc(C=O)c1 + NO -> CC(C)c1cc(C#N)cc(C=NO)c1 + O	-13.1